# Calculated deprotonation enthalpies of NC1CCC(C2CC2)CC1 (gas phase, 298.15 K, ±0.02 eV)

ion formed	atom	deprotonation enthalpy (eV)
[NH-]C1CCC(C2CC2)CC1	N	17.022